**Conformers of O=C1N[C@H](c2ccccc2)[C@H]1C(F)F (computed, gas phase, atoms numbered as in the SMILES, hydrogens last, ±0.4 kJ/mol)**

| conformer | shape | relative energy (kJ/mol) |
| --- | --- | --- |
| 1 | N3-C4-C5-C6 158°; C4-C11-C12-F13 45° | 0.00 |
| 2 | N3-C4-C5-C6 -29°; C4-C11-C12-F13 -65° | 6.35 |
| 3 | N3-C4-C5-C6 -32°; C4-C11-C12-F13 172° | 8.92 |